Calculated interaction energies (gas phase, molecules kept rigid in the shapes that they have in contact, zero with the same shapes far apart, ±0.004 eV):

C=C=C[S@@](C)=O and CC, S···C:

distance (Å): interaction energy (eV)
- 3.46: -0.064
- 3.66: -0.109
- 3.86: -0.120
- 4.06: -0.114
- 4.26: -0.102
- 4.56: -0.080
- 4.86: -0.061
- 5.36: -0.036
- 5.86: -0.022
- 6.86: -0.008
- 7.86: -0.004
- 9.86: -0.001

O=C1C[C@@H]1[SiH3] and CF, C···F:

- 2.52: -0.089
- 2.72: -0.168
- 2.92: -0.186
- 3.12: -0.176
- 3.32: -0.156
- 3.62: -0.123
- 3.92: -0.095
- 4.42: -0.063
- 4.92: -0.043
- 5.92: -0.022
- 6.92: -0.013
- 8.92: -0.006

C[C@@H](O)[N+](=O)[O-] and CF, H···F:

- 1.46: -0.084
- 1.66: -0.260
- 1.86: -0.296
- 2.06: -0.277
- 2.26: -0.241
- 2.56: -0.185
- 2.86: -0.139
- 3.36: -0.088
- 3.86: -0.058
- 4.86: -0.029
- 5.86: -0.017
- 7.86: -0.007

O=C(O)C#[N+][O-] and CN, H···N:

- 1.23: -0.215
- 1.43: -0.666
- 1.63: -0.760
- 1.83: -0.711
- 2.03: -0.612
- 2.33: -0.457
- 2.63: -0.331
- 3.13: -0.194
- 3.63: -0.118
- 4.63: -0.051
- 5.63: -0.024
- 7.63: -0.009

N=C(N)CF and COC=O, H···O:

- 1.69: -0.149
- 1.89: -0.273
- 2.09: -0.301
- 2.29: -0.286
- 2.49: -0.255
- 2.79: -0.203
- 3.09: -0.157
- 3.59: -0.102
- 4.09: -0.067
- 5.09: -0.032
- 6.09: -0.017
- 8.09: -0.007

S and c1ccccc1, S···C:

- 3.33: -0.059
- 3.53: -0.112
- 3.73: -0.125
- 3.93: -0.119
- 4.13: -0.105
- 4.43: -0.082
- 4.73: -0.061
- 5.23: -0.037
- 5.73: -0.023
- 6.73: -0.009
- 7.73: -0.004
- 9.73: -0.001